# Geometry, computed (gas phase, Å, at the energy minimum)

23
C7H11F3OSi
C 1.371 0.710 0.634
H -1.249 1.139 -1.092
C 2.158 1.398 -0.150
H -2.199 -2.732 0.568
C 0.536 0.048 1.388
H 2.163 2.475 -0.213
F 4.023 0.313 -2.834
C -1.323 0.054 -1.012
H -1.057 -2.694 1.910
H -2.314 -0.018 2.883
H -2.417 1.355 1.780
H 0.846 -0.188 2.404
F 3.018 2.205 -2.594
C -1.222 -2.364 0.884
Si -1.144 -0.505 0.753
H -0.466 -2.833 0.254
H -2.294 -0.247 -1.408
C 3.007 0.914 -2.244
F 1.874 0.395 -2.721
O 3.135 0.742 -0.917
C -2.450 0.267 1.839
H -0.549 -0.379 -1.645
H -3.446 -0.057 1.534
SMILES: C[Si](C)(C)C=C=COC(F)(F)F

21
C7H11NOS
C -0.302 -0.666 0.028
H -0.173 -0.082 1.859
C -0.726 0.739 -0.447
H -1.960 -3.959 0.559
N 1.373 -1.788 -1.660
H 2.171 0.841 -0.346
C 0.655 -1.282 -0.907
S -1.823 -1.674 0.030
H -1.680 0.969 0.031
H -0.899 0.691 -1.523
O 0.339 -0.654 1.278
H -1.064 2.866 1.139
H -0.564 -3.219 1.370
C 0.273 1.812 -0.110
C 1.636 1.713 -0.724
C -0.073 2.809 0.707
H 1.568 1.600 -1.807
H -0.480 -3.635 -0.366
C -1.120 -3.280 0.439
H 2.224 2.600 -0.500
H 0.622 3.601 0.950
SMILES: C=C(C)C[C@](O)(C#N)SC

21
C6H12O3
O 0.692 0.530 0.740
H -0.648 -1.152 2.270
O -0.368 0.633 -2.412
O 0.674 -1.268 -0.742
H -1.979 -0.950 -0.457
C -1.370 -0.081 -0.205
H -0.654 2.731 -2.266
C -1.367 0.844 -1.396
C -0.020 -0.610 0.282
C -0.215 -1.627 1.391
H -1.860 0.432 0.624
H 2.504 1.204 1.314
H 0.738 -2.078 1.656
C 1.978 0.254 1.269
H -2.353 1.006 -1.819
H 0.461 1.989 -0.994
H 0.591 -0.715 -1.533
H 1.914 -0.161 2.277
C -0.368 1.872 -1.674
H 2.526 -0.433 0.627
H -0.875 -2.420 1.047
SMILES: CO[C@](C)(O)C[C@H]1CO1

21
C6H12O3
O 1.340 0.345 -0.080
H 2.980 1.233 -0.839
H -0.175 -2.601 -0.594
H -1.576 -0.946 0.653
H -0.170 -0.820 1.721
H 1.219 -2.051 -1.517
H -0.952 0.642 -1.327
C 0.696 -1.951 -0.568
C -0.665 -0.382 0.854
H -3.166 0.737 1.371
H -2.568 2.361 1.988
C -2.375 1.476 1.398
C -0.999 1.050 1.154
H 1.895 0.551 -2.068
C 2.337 0.394 -1.085
O -0.413 -0.131 -1.536
H 1.353 -2.260 0.242
C 0.252 -0.516 -0.361
H 2.937 -0.518 -1.097
O -1.755 1.735 0.133
H -0.197 1.654 1.557
SMILES: CO[C@](C)(O)C[C@@H]1CO1

21
C6H11BrO2S
H -2.299 -2.497 1.614
H 0.670 0.350 -1.603
H 2.353 0.592 -1.160
H 1.235 3.050 -1.475
C 1.019 1.619 0.104
C -2.551 -1.674 0.948
H -0.426 2.656 -1.021
C -0.003 -1.538 0.203
O 1.149 1.583 1.308
C 1.355 -0.878 0.046
H -3.446 -1.169 1.303
H -2.694 -2.019 -0.074
C 0.574 2.847 -0.632
C 1.354 0.409 -0.758
H 1.818 -0.705 1.013
H 0.077 -2.431 0.823
O -1.591 0.560 -0.054
H 0.550 3.697 0.044
S -1.236 -0.452 0.976
H -0.415 -1.804 -0.773
Br 2.508 -2.199 -0.832
SMILES: CC(=O)C[C@H](Br)C[S@](C)=O

21
C10H9NO
H 2.236 0.845 3.196
N -0.627 -0.256 -0.223
H 1.346 0.609 -1.646
C -2.421 -0.942 -3.087
H -3.749 -0.615 -0.175
C 2.047 0.796 2.133
H -2.242 -0.844 -4.129
H -3.062 -2.222 -0.207
C 0.574 0.233 0.323
C 2.760 1.154 -0.128
C -2.649 -1.062 -1.910
C -2.869 -1.184 -0.474
H -0.683 -0.266 -1.229
C -1.725 -0.714 0.430
H 3.962 1.607 1.595
C 0.823 0.300 1.693
H 0.073 -0.030 2.390
O -1.857 -0.778 1.636
C 1.546 0.662 -0.583
C 3.017 1.224 1.237
H 3.502 1.483 -0.841
SMILES: C#CCC(=O)Nc1ccccc1